## Vibrations, computed (isolated molecules, harmonic)

### COc1ccc([C@H](Br)CCC(N)=O)cc1, C11H14BrNO2

Harmonic vibrations (cm^-1): 19, 28, 31, 58, 76, 99, 144, 170, 178, 233, 242, 266, 293, 309, 348, 413, 427, 437, 487, 510, 533, 566, 592, 615, 647, 664, 740, 773, 803, 822, 838, 852, 898, 949, 977, 981, 1030, 1037, 1083, 1090, 1117, 1134, 1180, 1183, 1196, 1214, 1228, 1234, 1262, 1290, 1311, 1328, 1340, 1364, 1408, 1432, 1459, 1464, 1470, 1480, 1507, 1518, 1555, 1630, 1631, 1664, 1763, 3023, 3047, 3052, 3091, 3094, 3104, 3138, 3159, 3179, 3181, 3206, 3222, 3608, 3746
Zero-point energy: 619 kJ/mol
Entropy at 298.15 K (vibrations below 60 cm^-1 counted as 60): 534.0 J/(mol K)
Rotational constants (GHz): 0.853, 0.214, 0.187

### COc1ccc([C@H](Br)CCP(C)C)cc1, C12H18BrOP

Harmonic vibrations (cm^-1): 24, 28, 31, 54, 78, 100, 122, 158, 170, 188, 207, 211, 220, 261, 268, 283, 307, 339, 411, 420, 426, 496, 534, 542, 635, 650, 687, 704, 731, 736, 754, 796, 823, 825, 838, 850, 875, 926, 953, 963, 972, 977, 1002, 1030, 1080, 1091, 1127, 1157, 1178, 1183, 1196, 1210, 1215, 1252, 1291, 1300, 1316, 1331, 1335, 1340, 1360, 1389, 1455, 1459, 1467, 1470, 1476, 1480, 1482, 1497, 1507, 1518, 1556, 1629, 1662, 3016, 3022, 3022, 3024, 3046, 3073, 3091, 3091, 3110, 3111, 3122, 3125, 3128, 3159, 3178, 3181, 3207, 3221
Zero-point energy: 721 kJ/mol
Entropy at 298.15 K (vibrations below 60 cm^-1 counted as 60): 566.1 J/(mol K)
Rotational constants (GHz): 0.414, 0.258, 0.174

### COc1ccc([C@H](Br)CCS(C)(=O)=O)cc1, C11H15BrO3S

Harmonic vibrations (cm^-1): 26, 34, 37, 68, 86, 99, 132, 150, 172, 201, 203, 227, 255, 280, 312, 343, 366, 395, 414, 429, 460, 493, 532, 543, 563, 639, 673, 696, 737, 761, 781, 827, 829, 848, 868, 946, 958, 969, 980, 985, 1020, 1031, 1081, 1094, 1129, 1163, 1170, 1183, 1198, 1202, 1213, 1223, 1257, 1289, 1319, 1340, 1345, 1353, 1360, 1379, 1398, 1451, 1459, 1464, 1464, 1480, 1487, 1506, 1518, 1555, 1630, 1662, 3022, 3058, 3061, 3062, 3091, 3112, 3125, 3147, 3160, 3167, 3175, 3177, 3190, 3206, 3221
Zero-point energy: 650 kJ/mol
Entropy at 298.15 K (vibrations below 60 cm^-1 counted as 60): 556.5 J/(mol K)
Rotational constants (GHz): 0.383, 0.252, 0.167

### COc1ccc([C@H](Br)CCc2ccccc2)cc1, C16H17BrO

Harmonic vibrations (cm^-1): 18, 27, 36, 47, 65, 95, 123, 140, 171, 192, 234, 260, 280, 334, 362, 392, 412, 415, 428, 464, 496, 536, 551, 581, 628, 643, 669, 712, 732, 754, 760, 784, 823, 831, 849, 860, 880, 932, 950, 968, 978, 988, 1005, 1018, 1023, 1030, 1050, 1081, 1091, 1104, 1132, 1170, 1178, 1183, 1186, 1198, 1200, 1214, 1227, 1233, 1257, 1290, 1324, 1333, 1340, 1352, 1367, 1379, 1399, 1459, 1480, 1484, 1491, 1497, 1507, 1517, 1533, 1556, 1630, 1632, 1654, 1663, 3022, 3041, 3054, 3088, 3091, 3100, 3118, 3159, 3167, 3171, 3176, 3182, 3185, 3193, 3206, 3207, 3219
Zero-point energy: 761 kJ/mol
Entropy at 298.15 K (vibrations below 60 cm^-1 counted as 60): 556.6 J/(mol K)
Rotational constants (GHz): 0.345, 0.234, 0.158

### COc1ccc([C@H](Br)CCc2cccs2)cc1, C14H15BrOS

Harmonic vibrations (cm^-1): 20, 28, 35, 50, 65, 95, 120, 142, 172, 208, 229, 255, 276, 319, 351, 404, 416, 430, 465, 508, 538, 554, 569, 610, 642, 658, 681, 708, 736, 755, 763, 823, 824, 841, 849, 867, 884, 914, 945, 953, 978, 1025, 1031, 1061, 1082, 1093, 1097, 1127, 1145, 1183, 1188, 1197, 1213, 1215, 1228, 1254, 1282, 1290, 1329, 1340, 1354, 1368, 1396, 1400, 1458, 1480, 1484, 1484, 1492, 1506, 1517, 1555, 1581, 1630, 1663, 3022, 3042, 3053, 3088, 3090, 3100, 3116, 3160, 3177, 3181, 3204, 3209, 3219, 3222, 3254
Zero-point energy: 673 kJ/mol
Entropy at 298.15 K (vibrations below 60 cm^-1 counted as 60): 552.8 J/(mol K)
Rotational constants (GHz): 0.362, 0.229, 0.157

### COc1ccc(CC[C@H](Br)C(N)=O)cc1, C11H14BrNO2

Harmonic vibrations (cm^-1): 25, 30, 46, 55, 87, 124, 143, 196, 212, 240, 254, 282, 306, 359, 386, 394, 408, 424, 467, 524, 531, 566, 589, 647, 708, 726, 740, 761, 818, 832, 833, 853, 897, 959, 970, 980, 1031, 1038, 1083, 1090, 1107, 1128, 1180, 1183, 1197, 1200, 1214, 1237, 1254, 1287, 1336, 1338, 1343, 1369, 1383, 1397, 1457, 1480, 1489, 1493, 1506, 1518, 1556, 1622, 1629, 1665, 1755, 3021, 3044, 3050, 3089, 3094, 3106, 3144, 3157, 3164, 3187, 3204, 3218, 3592, 3726
Zero-point energy: 620 kJ/mol
Entropy at 298.15 K (vibrations below 60 cm^-1 counted as 60): 526.1 J/(mol K)
Rotational constants (GHz): 0.809, 0.200, 0.190